# Electron affinities of radicals (calculated, gas phase, 298.15 K, from a machine-learned potential, ±0.5 kcal/mol)

| radical | anion | electron affinity (kcal/mol) |
| --- | --- | --- |
| C=C([NH])COC=C[Si](C)(C)C | C=C([NH-])COC=C[Si](C)(C)C | 36.7 |
| N#CC1CCC[CH]C1=O | N#CC1CCC[CH-]C1=O | 49.9 |
| N#C[C]1CCCCC1=O | N#C[C-]1CCCCC1=O | 59.7 |